Reaction enthalpies from bond strengths, computed (isolated molecules, 298.15 K, bond dissociation enthalpies in kJ/mol, ±2 kJ/mol)

OC1CCCCC1F + water, O → OC1CCC(O)C(F)C1 + hydrogen, [H][H]
Broken: C-H in OC1CCCCC1F 415.3, O-H in water, O 496.4
Formed: C-O in OC1CCC(O)C(F)C1 397.9, H-H in hydrogen, [H][H] 435.4
ΔH = 911.7 - 833.3 = 78.4 kJ/mol